Bond dissociation enthalpy by substituent (computed, isolated molecules, 298.15 K, from a machine-learned potential, ±0.6 kcal/mol):

substituent: molecule, product, bond dissociation enthalpy (kcal/mol)
ethyl: CCC(N)C(=O)OCc1ccccc1, CC[C](N)C(=O)OCc1ccccc1 + [H], 80.2
methylsulfonyl: CS(=O)(=O)C(N)C(=O)OCc1ccccc1, CS(=O)(=O)[C](N)C(=O)OCc1ccccc1 + [H], 82.5
methoxy: COC(N)C(=O)OCc1ccccc1, CO[C](N)C(=O)OCc1ccccc1 + [H], 82.6
hydroxymethyl: NC(CO)C(=O)OCc1ccccc1, N[C](CO)C(=O)OCc1ccccc1 + [H], 81.9
acetoxy: CC(=O)OC(N)C(=O)OCc1ccccc1, CC(=O)O[C](N)C(=O)OCc1ccccc1 + [H], 85.3

carboxy: NCc1cccc(NC(=O)CC(=O)O)c1, NCc1cc[c]c(NC(=O)CC(=O)O)c1 + [H], 113.7
acetamido: CC(=O)NCC(=O)Nc1cccc(CN)c1, CC(=O)NCC(=O)Nc1[c]ccc(CN)c1 + [H], 113.9
acetoxy: CC(=O)OCC(=O)Nc1cccc(CN)c1, CC(=O)OCC(=O)Nc1[c]ccc(CN)c1 + [H], 113.7
phenyl: NCc1cccc(NC(=O)Cc2ccccc2)c1, NCc1cc[c]c(NC(=O)Cc2ccccc2)c1 + [H], 113.5
methoxy: COCC(=O)Nc1cccc(CN)c1, COCC(=O)Nc1[c]ccc(CN)c1 + [H], 113.5

carboxy: O=C(O)CCCO, [CH2]CCC(=O)O + [OH], 95.4
4-chlorophenyl: OCCCc1ccc(Cl)cc1, [OH] + [CH2]CCc1ccc(Cl)cc1, 94.9
propynyl: CC#CCCCO, [CH2]CCC#CC + [OH], 94.9
nitro: O=[N+]([O-])CCCO, [CH2]CC[N+](=O)[O-] + [OH], 95.1
4-nitrophenyl: O=[N+]([O-])c1ccc(CCCO)cc1, [CH2]CCc1ccc([N+](=O)[O-])cc1 + [OH], 95.1